# Reaction enthalpies from bond strengths (calculated, gas phase, 298.15 K, bond dissociation enthalpies in kJ/mol, machine-learned potential, ±2 kJ/mol)

CCNS(=O)(=O)CN(C)C + hydrogen ([H][H]) -> CCNS(C)(=O)=O + dimethylamine (CNC): ΔH -51.1 kJ/mol
  broken: C-N in CCNS(=O)(=O)CN(C)C 341.0, H-H in hydrogen ([H][H]) 435.4
  formed: C-H in CCNS(C)(=O)=O 434.9, N-H in dimethylamine (CNC) 392.6